Conformers of N/C=C\C=C\c1ccc(C(F)(F)F)cc1 (calculated, isolated molecules, atoms numbered as in the SMILES, hydrogens last, ±0.1 kcal/mol)

conformer  shape                                                                    energy above the lowest (kcal/mol)
1          H16-N1-C2-C3 -23°; C2-C3-C4-C5 179°; C4-C5-C6-C7 1°; C8-C9-C10-F11 -19°  0.00
2          H16-N1-C2-C3 21°; C2-C3-C4-C5 28°; C4-C5-C6-C7 21°; C8-C9-C10-F11 57°    1.11
3          H16-N1-C2-C3 155°; C2-C3-C4-C5 28°; C4-C5-C6-C7 19°; C8-C9-C10-F11 101°  1.12